Calculated conformers (isolated molecules, atoms numbered as in the SMILES, hydrogens last, from a machine-learned potential, ±0.4 kJ/mol)

O=C(CB(O)O)O/N=C/c1ccccc1:

{"conformer": "1", "shape": "O1-C2-C3-B4 -33°; C2-C3-B4-O5 20°; C3-B4-O5-H18 -2°; C3-B4-O6-H19 -178°; O1-C2-O7-N8 -1°; hydrogen bond O5-H···O1 1.93 Å", "energy_above_the_lowest_kj_per_mol": 0.00}
{"conformer": "2", "shape": "O1-C2-C3-B4 100°; C2-C3-B4-O5 64°; C3-B4-O5-H18 -2°; C3-B4-O6-H19 4°; O1-C2-O7-N8 -173°; hydrogen bond O5-H···N8 1.95 Å", "energy_above_the_lowest_kj_per_mol": 17.54}
{"conformer": "3", "shape": "O1-C2-C3-B4 114°; C2-C3-B4-O5 -40°; C3-B4-O5-H18 1°; C3-B4-O6-H19 -5°; O1-C2-O7-N8 -168°", "energy_above_the_lowest_kj_per_mol": 20.00}
{"conformer": "4", "shape": "O1-C2-C3-B4 124°; C2-C3-B4-O5 -38°; C3-B4-O5-H18 180°; C3-B4-O6-H19 175°; O1-C2-O7-N8 -176°", "energy_above_the_lowest_kj_per_mol": 22.78}

O=C(CB(O)O)O/N=C\c1ccccc1:

{"conformer": "1", "shape": "O1-C2-C3-B4 30°; C2-C3-B4-O5 163°; C3-B4-O5-H18 178°; C3-B4-O6-H19 2°; O1-C2-O7-N8 2°; hydrogen bond O6-H···O1 1.93 Å", "energy_above_the_lowest_kj_per_mol": 0.00}
{"conformer": "2", "shape": "O1-C2-C3-B4 22°; C2-C3-B4-O5 168°; C3-B4-O5-H18 178°; C3-B4-O6-H19 1°; O1-C2-O7-N8 0°; hydrogen bond O6-H···O1 1.91 Å", "energy_above_the_lowest_kj_per_mol": 0.10}
{"conformer": "3", "shape": "O1-C2-C3-B4 102°; C2-C3-B4-O5 64°; C3-B4-O5-H18 0°; C3-B4-O6-H19 -179°; O1-C2-O7-N8 -174°; hydrogen bond O5-H···N8 1.95 Å", "energy_above_the_lowest_kj_per_mol": 2.37}

O=C(CB(O)O)O/N=C/c1cccs1:

{"conformer": "1", "shape": "O1-C2-C3-B4 -3°; C2-C3-B4-O5 -178°; C3-B4-O5-H17 -180°; C3-B4-O6-H18 0°; O1-C2-O7-N8 180°; hydrogen bond O6-H···O1 1.88 Å", "energy_above_the_lowest_kj_per_mol": 0.00}
{"conformer": "2", "shape": "O1-C2-C3-B4 99°; C2-C3-B4-O5 -112°; C3-B4-O5-H17 3°; C3-B4-O6-H18 -2°; O1-C2-O7-N8 -175°; hydrogen bond O6-H···N8 2.02 Å", "energy_above_the_lowest_kj_per_mol": 14.79}
{"conformer": "3", "shape": "O1-C2-C3-B4 100°; C2-C3-B4-O5 -115°; C3-B4-O5-H17 4°; C3-B4-O6-H18 -3°; O1-C2-O7-N8 -173°; hydrogen bond O6-H···N8 1.95 Å", "energy_above_the_lowest_kj_per_mol": 20.45}
{"conformer": "4", "shape": "O1-C2-C3-B4 124°; C2-C3-B4-O5 149°; C3-B4-O5-H17 178°; C3-B4-O6-H18 180°; O1-C2-O7-N8 -175°", "energy_above_the_lowest_kj_per_mol": 21.06}

O=C(CB(O)O)O/N=C\c1cccs1:

{"conformer": "1", "shape": "O1-C2-C3-B4 -29°; C2-C3-B4-O5 -165°; C3-B4-O5-H17 -178°; C3-B4-O6-H18 -1°; O1-C2-O7-N8 -2°; hydrogen bond O6-H···O1 1.93 Å", "energy_above_the_lowest_kj_per_mol": 0.00}
{"conformer": "2", "shape": "O1-C2-C3-B4 -34°; C2-C3-B4-O5 21°; C3-B4-O5-H17 -2°; C3-B4-O6-H18 2°; O1-C2-O7-N8 -1°; hydrogen bond O5-H···O1 1.95 Å", "energy_above_the_lowest_kj_per_mol": 12.80}
{"conformer": "3", "shape": "O1-C2-C3-B4 100°; C2-C3-B4-O5 -111°; C3-B4-O5-H17 3°; C3-B4-O6-H18 -2°; O1-C2-O7-N8 -176°; hydrogen bond O6-H···N8 1.99 Å", "energy_above_the_lowest_kj_per_mol": 14.31}
{"conformer": "4", "shape": "O1-C2-C3-B4 105°; C2-C3-B4-O5 -165°; C3-B4-O5-H17 -179°; C3-B4-O6-H18 5°; O1-C2-O7-N8 177°", "energy_above_the_lowest_kj_per_mol": 18.74}

O=C(CBr)O/N=C/CCl:

{"conformer": "1", "shape": "O1-C2-C3-Br4 105°; O1-C2-O5-N6 -1°; C2-O5-N6-C7 -173°; N6-C7-C8-Cl9 122°", "energy_above_the_lowest_kj_per_mol": 0.00}
{"conformer": "2", "shape": "O1-C2-C3-Br4 -104°; O1-C2-O5-N6 -176°; C2-O5-N6-C7 -176°; N6-C7-C8-Cl9 117°", "energy_above_the_lowest_kj_per_mol": 0.51}
{"conformer": "3", "shape": "O1-C2-C3-Br4 4°; O1-C2-O5-N6 2°; C2-O5-N6-C7 -177°; N6-C7-C8-Cl9 121°", "energy_above_the_lowest_kj_per_mol": 3.42}
{"conformer": "4", "shape": "O1-C2-C3-Br4 0°; O1-C2-O5-N6 179°; C2-O5-N6-C7 177°; N6-C7-C8-Cl9 118°", "energy_above_the_lowest_kj_per_mol": 3.85}
{"conformer": "5", "shape": "O1-C2-C3-Br4 -104°; O1-C2-O5-N6 -175°; C2-O5-N6-C7 -173°; N6-C7-C8-Cl9 2°", "energy_above_the_lowest_kj_per_mol": 8.44}

O=C(CBr)O/N=C\CCl:

{"conformer": "1", "shape": "O1-C2-C3-Br4 103°; O1-C2-O5-N6 175°; C2-O5-N6-C7 175°; N6-C7-C8-Cl9 -179°", "energy_above_the_lowest_kj_per_mol": 0.00}
{"conformer": "2", "shape": "O1-C2-C3-Br4 -113°; O1-C2-O5-N6 -1°; C2-O5-N6-C7 169°; N6-C7-C8-Cl9 -175°", "energy_above_the_lowest_kj_per_mol": 1.33}
{"conformer": "3", "shape": "O1-C2-C3-Br4 -1°; O1-C2-O5-N6 180°; C2-O5-N6-C7 -180°; N6-C7-C8-Cl9 179°", "energy_above_the_lowest_kj_per_mol": 2.46}
{"conformer": "4", "shape": "O1-C2-C3-Br4 7°; O1-C2-O5-N6 3°; C2-O5-N6-C7 180°; N6-C7-C8-Cl9 -107°", "energy_above_the_lowest_kj_per_mol": 8.70}